## Heats of reaction (calculated, isolated molecules, 298.15 K, machine-learned potential, ±0.8 kcal/mol)

reaction                                                      type                                           reaction enthalpy (kcal/mol)  ΔG (kcal/mol)
C=CC(CC(=O)O)OC=CC(=O)O + CN -> C=CC(CC(=O)NC)OC=CC(=O)O + O  condensation of the acid with methylamine      -5.9                          -5.2
C=CC(CC(=O)O)OC=CC(=O)O + Cl -> C=CC(CC(=O)O)OCC(Cl)C(=O)O    addition of hydrogen chloride to the C=C bond  -4.6                          6.4
C=CC(CC(=O)O)OC=CC(=O)O + Br -> O=C(O)C=COC(CCBr)CC(=O)O      addition of hydrogen bromide to the C=C bond   -18.0                         -6.9
C=CC(CC(=O)O)OC=CC(=O)O + C -> C=CC + O=C(O)C=COCCC(=O)O      exchange of groups with methane                4.2                           1.8